**Conformers (calculated, isolated molecules, atoms numbered as in the SMILES, hydrogens last, machine-learned potential, ±0.1 kcal/mol)**

COC(=O)c1ccc(/C=C\C=O)cc1/N=C\[C@H]1CO1

conformer: shape, energy above the lowest (kcal/mol)
1: C1-O2-C3-O4 1°; O2-C3-C5-C6 29°; C7-C8-C9-C10 -138°; C9-C10-C11-O12 -174°; C13-C14-N15-C16 101°, 0.00
2: C1-O2-C3-O4 -1°; O2-C3-C5-C6 -24°; C7-C8-C9-C10 -138°; C9-C10-C11-O12 -169°; C13-C14-N15-C16 -69°, 0.14
3: C1-O2-C3-O4 -1°; O2-C3-C5-C6 -28°; C7-C8-C9-C10 -41°; C9-C10-C11-O12 173°; C13-C14-N15-C16 -97°, 0.81
4: C1-O2-C3-O4 1°; O2-C3-C5-C6 24°; C7-C8-C9-C10 -141°; C9-C10-C11-O12 -172°; C13-C14-N15-C16 110°, 2.17

COC(=O)c1ccc(CCO)n1C(F)(F)F

1: C1-O2-C3-O4 1°; O2-C3-C5-C6 17°; C7-C8-C9-C10 14°; C8-C9-C10-O11 67°; C9-C10-O11-H26 -55°, 0.00
2: C1-O2-C3-O4 -2°; O2-C3-C5-C6 -18°; C7-C8-C9-C10 -107°; C8-C9-C10-O11 176°; C9-C10-O11-H26 72°, 0.31
3: C1-O2-C3-O4 3°; O2-C3-C5-C6 -152°; C7-C8-C9-C10 106°; C8-C9-C10-O11 -62°; C9-C10-O11-H26 57°, 0.37
4: C1-O2-C3-O4 3°; O2-C3-C5-C6 -148°; C7-C8-C9-C10 -86°; C8-C9-C10-O11 62°; C9-C10-O11-H26 -62°, 0.47
5: C1-O2-C3-O4 0°; O2-C3-C5-C6 0°; C7-C8-C9-C10 0°; C8-C9-C10-O11 -180°; C9-C10-O11-H26 -179°, 0.88

COC(=O)c1ccc(CN[C@H]2[C@H]3CCN[C@]34CNCC[C@]24S)nn1

1: C1-O2-C3-O4 0°; O2-C3-C5-C6 179°; C7-C8-C9-N10 45°; C8-C9-N10-C11 -174°; C9-N10-C11-C12 173°; N15 on C16 equatorial; C12 on C16 axial; S22 on C21 axial; C11 on C21 axial, 0.00
2: C1-O2-C3-O4 0°; O2-C3-C5-C6 -179°; C7-C8-C9-N10 -32°; C8-C9-N10-C11 -78°; C9-N10-C11-C12 172°, 0.23
3: C1-O2-C3-O4 0°; O2-C3-C5-C6 -177°; C7-C8-C9-N10 74°; C8-C9-N10-C11 -178°; C9-N10-C11-C12 174°; N15 on C16 equatorial; C12 on C16 axial; S22 on C21 axial; C11 on C21 axial, 0.29
4: C1-O2-C3-O4 0°; O2-C3-C5-C6 -1°; C7-C8-C9-N10 -137°; C8-C9-N10-C11 -163°; C9-N10-C11-C12 87°; N15 on C16 equatorial; C12 on C16 axial; S22 on C21 axial; C11 on C21 axial, 3.32
5: C1-O2-C3-O4 0°; O2-C3-C5-C6 -6°; C7-C8-C9-N10 130°; C8-C9-N10-C11 -65°; C9-N10-C11-C12 170°, 4.83

COC(=O)c1ccc(CN[C@H]2[C@H]3CCN[C@]34CNCC[C@@]24S)nn1

1: C1-O2-C3-O4 0°; O2-C3-C5-C6 177°; C7-C8-C9-N10 23°; C8-C9-N10-C11 79°; C9-N10-C11-C12 89°; N15 on C16 axial; C12 on C16 equatorial; S22 on C21 axial; C11 on C21 equatorial; hydrogen bond N10-H···N15 2.23 Å, 0.00
2: C1-O2-C3-O4 0°; O2-C3-C5-C6 3°; C7-C8-C9-N10 -59°; C8-C9-N10-C11 -69°; C9-N10-C11-C12 -178°; N15 on C16 axial; C12 on C16 equatorial; S22 on C21 axial; C11 on C21 equatorial; hydrogen bond N10-H···N15 2.21 Å, 0.12
3: C1-O2-C3-O4 0°; O2-C3-C5-C6 -177°; C7-C8-C9-N10 -41°; C8-C9-N10-C11 -75°; C9-N10-C11-C12 -180°; N15 on C16 axial; C12 on C16 equatorial; S22 on C21 axial; C11 on C21 equatorial; hydrogen bond N10-H···N15 2.19 Å, 1.37
4: C1-O2-C3-O4 0°; O2-C3-C5-C6 8°; C7-C8-C9-N10 96°; C8-C9-N10-C11 -72°; C9-N10-C11-C12 -177°; N15 on C16 axial; C12 on C16 equatorial; S22 on C21 axial; C11 on C21 equatorial; hydrogen bond N10-H···N15 2.20 Å, 3.63
5: C1-O2-C3-O4 0°; O2-C3-C5-C6 179°; C7-C8-C9-N10 -31°; C8-C9-N10-C11 -79°; C9-N10-C11-C12 179°; hydrogen bond N10-H···N15 2.23 Å, 3.87